Calculated geometry (gas phase, Å, at the energy minimum)

20
C7H11NO
H -0.936 -0.695 -1.668
H -0.426 1.116 1.388
H -1.541 2.119 -0.594
C 1.499 2.808 0.980
H 0.680 -3.945 -0.671
C 1.170 1.805 0.170
C -0.381 -2.604 0.415
H 1.737 1.606 -0.732
H 0.935 3.008 1.882
H -1.025 -1.043 1.708
N 0.368 -2.989 -0.703
O 0.480 -0.430 0.373
C -0.006 0.905 0.397
H 1.140 -2.365 -0.881
H -2.156 0.532 -2.328
H 2.337 3.454 0.764
C -1.063 1.148 -0.648
H -1.025 -3.349 0.853
C -1.398 0.280 -1.600
C -0.389 -1.360 0.894

Structure: C=CC(C=C)O/C=C\N

29
C11H16OS
C -0.347 -0.070 0.558
H 1.036 -4.981 -1.932
H -1.821 2.145 -0.332
H -0.737 -0.522 1.469
C 0.849 -1.810 -0.860
H 0.440 1.617 1.633
C 1.003 -0.704 0.136
H 2.642 0.708 0.367
H 1.406 2.639 -0.398
C -2.316 2.010 1.731
H 1.556 -3.534 0.211
H -3.189 2.659 1.622
H 0.356 1.644 -1.407
H 2.361 0.265 -1.309
C 0.903 1.674 -0.459
H -1.038 3.352 0.681
H -2.656 0.972 1.668
H 1.481 -1.148 1.009
C 0.363 -3.169 -2.885
C 0.869 -3.917 -1.864
C -1.321 2.299 0.629
S 0.222 -1.518 -2.443
C 1.866 0.491 -0.367
C 1.148 -3.135 -0.706
H -1.087 -0.229 -0.231
O -1.673 2.244 2.980
C -0.075 1.430 0.687
H -2.306 2.083 3.680
H 0.066 -3.493 -3.867

Structure: OCC[C@@H]1CC[C@H](c2cccs2)C1